## Heats of reaction (calculated, isolated molecules, 298.15 K, machine-learned potential, ±0.02 eV)

reaction,reaction enthalpy (eV),ΔG (eV)
CSC1OC1C=O + hydrogen peroxide (OO) ⇌ CSC1OC1C(=O)O + water (O),-3.753,-3.695
CSC1OC1C=O + water (O) ⇌ CSC1OC1C(O)O,-0.407,0.101
CSC1OC1C=O + hydrogen ([H][H]) ⇌ CSC1OC1CO,-0.883,-0.495
CSC1OC1C=O + water (O) ⇌ CSC(O)C(O)C=O,-1.081,-0.596
CSC1OC1C=O + methane (C) ⇌ formaldehyde (C=O) + CSC1OC1C,0.315,0.264
CSC1OC1C=O + hydrogen cyanide (C#N) ⇌ CSC1OC1C(O)C#N,-0.617,-0.127
CSC1OC1C=O + chlorine (ClCl) ⇌ CSC1(Cl)OC1C=O + hydrogen chloride (Cl),-1.211,-1.182
CSC1OC1C=O + methanol (CO) ⇌ COC(O)C1OC1SC,-0.620,-0.053
CSC1OC1S(C)(=O)=O + hydrogen peroxide (OO) ⇌ CS(=O)C1OC1S(C)(=O)=O + water (O),-2.142,-2.062
CSC1OC1S(C)(=O)=O + chlorine (ClCl) ⇌ CSC1OC1(Cl)S(C)(=O)=O + hydrogen chloride (Cl),-1.170,-1.136
CSC1OC1S(C)(=O)=O + chlorine (ClCl) ⇌ CS(=O)(=O)C1OC1SCCl + hydrogen chloride (Cl),-1.117,-1.078
CSC1OC1S(C)(=O)=O + water (O) ⇌ CSC(O)C(O)S(C)(=O)=O,-1.145,-0.639
FC(F)C1OC1C1CC1 + water (O) ⇌ OC(C(F)F)C(O)C1CC1,-0.995,-0.521
FC(F)C1OC1C1CC1 + chlorine (ClCl) ⇌ FC(F)C1OC1C1(Cl)CC1 + hydrogen chloride (Cl),-1.241,-1.209
FC(F)C1OC1C1CC1 + hydrogen ([H][H]) ⇌ CC(C)C1OC1C(F)F,-1.645,-1.308
FC(F)C1OC1C1CC1 + hydrogen ([H][H]) ⇌ CCCC1OC1C(F)F,-1.563,-1.240
FC(F)C1OC1C1CC1 + chlorine (ClCl) ⇌ FC(F)C1(Cl)OC1C1CC1 + hydrogen chloride (Cl),-1.215,-1.177
FC(F)C1OC1C1CC1 + methane (C) ⇌ CC1OC1C1CC1 + FCF,0.228,0.163
FC1OC1Cl + chlorine (ClCl) ⇌ FC1(Cl)OC1Cl + hydrogen chloride (Cl),-1.150,-1.119
FC1OC1Cl + water (O) ⇌ OC(F)C(O)Cl,-1.295,-0.823
FC1OC1Cl + water (O) ⇌ OC1OC1F + hydrogen chloride (Cl),-0.109,-0.078
FC1OC1Cl + chlorine (ClCl) ⇌ FC1OC1(Cl)Cl + hydrogen chloride (Cl),-1.072,-1.043